## Computed isomers (gas phase, 298.15 K, from a machine-learned potential, ±0.5 kcal/mol)

### C5H9NO3S

| isomer | enthalpy above the lowest of these (kcal/mol) |
| --- | --- |
| NCCC(=O)OC(=O)CS | 10.5 |
| C[S@](=O)[C@H](C=O)CC(N)=O | 25.3 |
| CS(=O)(=O)C/N=C/CC=O | 44.3 |
| C/N=C(\CC(=O)O)[S@](C)=O | 31.8 |
| C=CC/C(=N\O)S(C)(=O)=O | 77.4 |
| NCC(=O)SCCC(=O)O | 0.0 |

### C8H19O3P

| isomer | enthalpy above the lowest of these (kcal/mol) |
| --- | --- |
| COCC(CP(C)C)(OC)OC | 115.2 |
| COP(=O)(CCCC(C)C)OC | 26.3 |
| COCCC(OC)(OC)P(C)C | 120.5 |
| C[C@H](CCC(C)(C)C)P(=O)(O)O | 0.0 |
| COC(CCO)(CP(C)C)OC | 103.3 |

### C11H16N2O

| isomer | enthalpy above the lowest of these (kcal/mol) |
| --- | --- |
| CC(=O)N[C@H](c1ccccc1)N(C)C | 13.7 |
| CN(C)c1cccc(C(=O)CCN)c1 | 26.0 |
| CC[C@H](CN)NC(=O)c1ccccc1 | 3.4 |
| CC(C)[C@H](N)NC(=O)c1ccccc1 | 0.0 |
| C[C@H](NC(=O)c1ccccc1)N(C)C | 13.3 |

### C10H15NO

| isomer | enthalpy above the lowest of these (kcal/mol) |
| --- | --- |
| CC(C)(C)C/N=C/c1ccco1 | 0.0 |
| C=C[C@H](O/C=C\CC#N)C(C)C | 17.1 |
| C=C[C@H](N/C=C\C1CC1)[C@H]1CO1 | 58.8 |
| C=C[C@H](CC#N)O/C=C/C(C)C | 18.1 |
| C=C[C@H](N/C=C/C1CC1)C(C)=O | 30.1 |
| CC(C)(C)/C=N/Cc1ccco1 | 3.0 |

### C6H7N3O3

| isomer | enthalpy above the lowest of these (kcal/mol) |
| --- | --- |
| CC(=O)Oc1c[nH]c(=O)nc1N | 13.9 |
| N#CC/C=N/OC(=O)CC(N)=O | 60.0 |
| Nc1nc(=O)[nH]cc1CC(=O)O | 0.0 |
| [N-]=[N+]=NC(=O)[C@H]1C[C@@H](C=O)CO1 | 82.7 |
| COC(=O)c1c[nH]c(=O)nc1N | 5.3 |
| NC(=O)NC(=O)Nc1ccco1 | 9.3 |

### C14H20N2O2

| isomer | enthalpy above the lowest of these (kcal/mol) |
| --- | --- |
| O=C(O)[C@H]1CCCC[C@H](CCc2ncccn2)C1 | 16.2 |
| c1cncc(O[C@]23CCCCO[C@H]2CCCN3)c1 | 47.6 |
| C[C@H](Nc1cnco1)[C@H]1C[C@H](C=O)[C@]2(C)CC[C@H]12 | 62.6 |
| C[C@H](c1nc(O)ccc1/C=N/O)C1CCCCC1 | 49.6 |
| O=C[C@]1(CCC2CCCCC2)CCc2nnoc21 | 76.9 |
| COc1cncc(NC(=O)[C@H]2CCCC[C@@H]2C)c1 | 25.0 |
| O=C(Nc1ccccc1)N[C@H]1CCCCCCO1 | 21.7 |
| c1cncc(CO[C@H]2CCN[C@H]3COCC[C@@H]32)c1 | 50.6 |
| c1cnnc(CO[C@H]2COC[C@@H]3CCCC[C@H]32)c1 | 65.8 |
| Oc1ccnc(N[C@H]2CC[C@@H]3CCOC[C@H]3C2)c1 | 25.3 |
| CC(=O)NCC(=O)Nc1cccc(C(C)(C)C)c1 | 0.0 |
| C[C@H](CO[C@@H]1CC[C@H](/C=N\O)C1)c1cccnc1 | 76.2 |

### C8H10ClNOS

| isomer | enthalpy above the lowest of these (kcal/mol) |
| --- | --- |
| O=C(Cc1cccs1)NCCCl | 0.0 |
| CO[C@](C)(Cl)c1ncccc1S | 19.1 |
| CN(CCl)C(=O)Cc1cccs1 | 8.1 |
| CO/C(Cc1cccs1)=N/CCl | 26.2 |

### C11H22N4OS

| isomer | enthalpy above the lowest of these (kcal/mol) |
| --- | --- |
| NC[C@H]1SCN[C@H]2CCCCN[C@@H]2[C@@H]1C(N)=O | 0.0 |
| NN/C=C/[C@H]1NC[C@@H]2CCCN[C@@]2(CCO)S1 | 44.4 |
| O=C(N[C@H]1CCCNNC1)[C@H]1CCNCSC1 | 26.9 |
| CN(C)[C@]1(C)C[C@@H](CO)[C@](C)(NN)S[C@H]1C#N | 43.2 |
| CN1CN(C(C)(C)C/C=N/O)C[C@H]2SCN[C@H]21 | 58.4 |